# Enthalpies of homolysis (calculated, isolated molecules, 298.15 K, machine-learned potential, ±0.4 kcal/mol)

## ClCC(Cl)Cl

bond  radicals formed                      enthalpy of homolysis (kcal/mol)
C-Cl  Cl[CH]CCl + [Cl] (chlorine atom)     77.6
C-Cl  [Cl] (chlorine atom) + [CH2]C(Cl)Cl  82.9
C-C   [CH2]Cl + Cl[CH]Cl                   84.0
C-H   ClC[C](Cl)Cl + [H] (hydrogen atom)   94.0
C-H   Cl[CH]C(Cl)Cl + [H] (hydrogen atom)  97.7

## FC(F)(F)C(Cl)Cl

bond  radicals formed                          enthalpy of homolysis (kcal/mol)
C-Cl  FC(F)(F)[CH]Cl + [Cl] (chlorine atom)    76.5
C-C   F[C](F)F + Cl[CH]Cl                      88.9
C-H   FC(F)(F)[C](Cl)Cl + [H] (hydrogen atom)  95.6
C-F   [F] (fluorine atom) + F[C](F)C(Cl)Cl     124.9